Proton affinities, calculated (gas phase, 298.15 K, from a machine-learned potential, ±2 kJ/mol):

N#CCC(=O)C(=O)CC(F)(F)F:

| ion formed | atom | proton affinity (kJ/mol) |
| --- | --- | --- |
| [NH+]#CCC(=O)C(=O)CC(F)(F)F | N | 769.7 |
| N#CCC(=O)C(=[OH+])CC(F)(F)F | O | 714.7 |
| N#CCC(=[OH+])C(=O)CC(F)(F)F | O | 714.0 |

N#CCC(=O)C(=O)CCc1ccccc1:

| ion formed | atom | proton affinity (kJ/mol) |
| --- | --- | --- |
| [NH+]#CCC(=O)C(=O)CCc1ccccc1 | N | 806.8 |
| N#CCC(=O)C(=[OH+])CCc1ccccc1 | O | 789.6 |
| N#CCC(=[OH+])C(=O)CCc1ccccc1 | O | 785.7 |

N#CCCC(=O)C(=O)CC=O:

| ion formed | atom | proton affinity (kJ/mol) |
| --- | --- | --- |
| N#CCCC(=O)C(=O)CC=[OH+] | O | 830.0 |
| [NH+]#CCCC(=O)C(=O)CC=O | N | 814.5 |
| N#CCCC(=[OH+])C(=O)CC=O | O | 796.6 |

NC(=O)CC(=O)C(=O)CC(F)F:

| ion formed | atom | proton affinity (kJ/mol) |
| --- | --- | --- |
| NC(=[OH+])CC(=O)C(=O)CC(F)F | O | 877.1 |

NCC(=O)C(=O)CCCl:

| ion formed | atom | proton affinity (kJ/mol) |
| --- | --- | --- |
| [NH3+]CC(=O)C(=O)CCCl | N | 899.2 |

NCC(=O)C(=O)Cc1ccco1:

| ion formed | atom | proton affinity (kJ/mol) |
| --- | --- | --- |
| [NH3+]CC(=O)C(=O)Cc1ccco1 | N | 902.2 |

NCCC(=O)C(=O)CCc1ccccc1:

| ion formed | atom | proton affinity (kJ/mol) |
| --- | --- | --- |
| [NH3+]CCC(=O)C(=O)CCc1ccccc1 | N | 961.9 |

NCCC(=O)C(=O)CF:

| ion formed | atom | proton affinity (kJ/mol) |
| --- | --- | --- |
| [NH3+]CCC(=O)C(=O)CF | N | 911.0 |

NCCC(=O)C(=O)Cc1ccc(C(F)(F)F)cc1:

| ion formed | atom | proton affinity (kJ/mol) |
| --- | --- | --- |
| [NH3+]CCC(=O)C(=O)Cc1ccc(C(F)(F)F)cc1 | N | 922.4 |

Nc1ccc(CC(=O)C(=O)CCCO)cc1:

| ion formed | atom | proton affinity (kJ/mol) |
| --- | --- | --- |
| [NH3+]c1ccc(CC(=O)C(=O)CCCO)cc1 | N | 911.4 |
| Nc1ccc(CC(=O)C(=O)CCC[OH2+])cc1 | O | 900.1 |
| Nc1ccc(CC(=O)C(=[OH+])CCCO)cc1 | O | 887.3 |
| Nc1ccc(CC(=[OH+])C(=O)CCCO)cc1 | O | 885.8 |

Nc1ccc(CC(=O)C(=O)CF)cc1:

| ion formed | atom | proton affinity (kJ/mol) |
| --- | --- | --- |
| [NH3+]c1ccc(CC(=O)C(=O)CF)cc1 | N | 871.3 |
| Nc1ccc(CC(=[OH+])C(=O)CF)cc1 | O | 830.0 |
| Nc1ccc(CC(=O)C(=[OH+])CF)cc1 | O | 817.4 |

O=C(CC1CCC1)C(=O)C[N+](=O)[O-]:

| ion formed | atom | proton affinity (kJ/mol) |
| --- | --- | --- |
| O=C(C[N+](=O)[O-])C(=[OH+])CC1CCC1 | O | 785.5 |
| O=C(CC1CCC1)C(=[OH+])C[N+](=O)[O-] | O | 752.9 |